Bond dissociation enthalpy by substituent, computed (gas phase, 298.15 K, from a machine-learned potential, ±0.4 kcal/mol)

substituent	molecule	product	bond dissociation enthalpy (kcal/mol)
tert-butyl	CN(C)C(C)(C)CC(C)(C)C	[CH2]C(C)(CC(C)(C)C)N(C)C + [H]	101.2
benzyl	CN(C)C(C)(C)CCc1ccccc1	[CH2]C(C)(CCc1ccccc1)N(C)C + [H]	101.2
H	CN(C)C(C)(C)C	[CH2]C(C)(C)N(C)C + [H]	101.3
trifluoromethyl	CN(C)C(C)(C)CC(F)(F)F	[CH2]C(C)(CC(F)(F)F)N(C)C + [H]	101.4
cyano	CN(C)C(C)(C)CC#N	[CH2]C(C)(CC#N)N(C)C + [H]	101.6
methoxy	COCC(C)(C)N(C)C	[CH2]C(C)(COC)N(C)C + [H]	101.6
vinyl	C=CCC(C)(C)N(C)C	[CH2]C(C)(CC=C)N(C)C + [H]	101.7
acetamido	CC(=O)NCC(C)(C)N(C)C	[CH2]C(C)(CNC(C)=O)N(C)C + [H]	101.9
dimethylamino	CN(C)CC(C)(C)N(C)C	[CH2]C(C)(CN(C)C)N(C)C + [H]	102.0
hydroxymethyl	CN(C)C(C)(C)CCO	[CH2]C(C)(CCO)N(C)C + [H]	102.0
acetyl	CC(=O)CC(C)(C)N(C)C	[CH2]C(C)(CC(C)=O)N(C)C + [H]	102.2
fluoro	CN(C)C(C)(C)CF	[CH2]C(C)(CF)N(C)C + [H]	102.3

substituent	molecule	product	bond dissociation enthalpy (kcal/mol)
bromo	C#CCCCBr	C#CC[CH]CBr + [H]	97.4
methylthio	C#CCCCSC	C#CC[CH]CSC + [H]	98.9
benzyl	C#CCCCCc1ccccc1	C#CC[CH]CCc1ccccc1 + [H]	99.6
H	C#CCCC	C#CC[CH]C + [H]	99.7
propargyl	C#CCCCCC#C	C#CC[CH]CCC#C + [H]	100.2
carboxymethyl	C#CCCCCC(=O)O	C#CC[CH]CCC(=O)O + [H]	100.4
acetyl	C#CCCCC(C)=O	C#CC[CH]CC(C)=O + [H]	100.5
vinyl	C#CCCCC=C	C#CC[CH]CC=C + [H]	100.7
hydroxy	C#CCCCO	C#CC[CH]CO + [H]	100.8
acetamido	C#CCCCNC(C)=O	C#CC[CH]CNC(C)=O + [H]	101.0
methoxy	C#CCCCOC	C#CC[CH]COC + [H]	101.4
phenoxy	C#CCCCOc1ccccc1	C#CC[CH]COc1ccccc1 + [H]	102.0